Enthalpies of homolysis, calculated (gas phase, 298.15 K, machine-learned potential, ±0.5 kcal/mol)

CC(=O)NCC(C)CC(F)(F)F:

bond: radicals formed | enthalpy of homolysis (kcal/mol)
C-F: CC(=O)NCC(C)C[C](F)F + fluorine atom, [F] | 127.2
N-H: CC(=O)[N]CC(C)CC(F)(F)F + hydrogen atom, [H] | 107.7
C-H: [CH2]C(CNC(C)=O)CC(F)(F)F + hydrogen atom, [H] | 102.1
C-C: [CH2]C(C)CNC(C)=O + F[C](F)F | 101.5
C-H: CC(=O)NCC(C)[CH]C(F)(F)F + hydrogen atom, [H] | 101.4
C-H: [CH2]C(=O)NCC(C)CC(F)(F)F + hydrogen atom, [H] | 98.9
C-H: C[C](CNC(C)=O)CC(F)(F)F + hydrogen atom, [H] | 97.6
C-N: CC([NH])=O + [CH2]C(C)CC(F)(F)F | 97.2
C-N: acetyl radical, C[C]=O + CC(C[NH])CC(F)(F)F | 96.5
C-H: CC(=O)N[CH]C(C)CC(F)(F)F + hydrogen atom, [H] | 95.1
C-C: C[CH]CNC(C)=O + [CH2]C(F)(F)F | 92.2
C-C: CC(=O)NC[CH]CC(F)(F)F + methyl radical, [CH3] | 88.8
C-C: methyl radical, [CH3] + CC(CN[C]=O)CC(F)(F)F | 88.4
C-C: [CH2]NC(C)=O + C[CH]CC(F)(F)F | 82.5

CC(Br)C(F)(F)F:

C-F: CC(Br)[C](F)F + fluorine atom, [F] | 123.9
C-H: [CH2]C(Br)C(F)(F)F + hydrogen atom, [H] | 101.1
C-H: C[C](Br)C(F)(F)F + hydrogen atom, [H] | 98.6
C-C: C[CH]Br + F[C](F)F | 95.5
C-C: methyl radical, [CH3] + FC(F)(F)[CH]Br | 91.7
C-Br: C[CH]C(F)(F)F + bromine atom, [Br] | 67.8

CN(C)CC(=O)C=CC(N)=O:

N-H: CN(C)CC(=O)C=CC([NH])=O + hydrogen atom, [H] | 112.5
C-H: CN(C)CC(=O)C=[C]C(N)=O + hydrogen atom, [H] | 110.3
C-H: CN(C)CC(=O)[C]=CC(N)=O + hydrogen atom, [H] | 106.5
C-N: CN(C)CC(=O)C=C[C]=O + amino radical, [NH2] | 99.4
C-C: [CH]=CC(=O)CN(C)C + N[C]=O | 98.4
C-C: CN(C)C[C]=O + [CH]=CC(N)=O | 93.8
C-H: [CH2]N(C)CC(=O)C=CC(N)=O + hydrogen atom, [H] | 93.5
C-N: methyl radical, [CH3] + C[N]CC(=O)C=CC(N)=O | 79.3
C-C: [CH2]N(C)C + NC(=O)C=C[C]=O | 75.8
C-N: C[N]C + [CH2]C(=O)C=CC(N)=O | 74.6
C-H: CN(C)[CH]C(=O)C=CC(N)=O + hydrogen atom, [H] | 73.6

CC(O)([SiH3])C#N:

C-C: C[C](O)[SiH3] + [C]#N | 107.2
C-H: [CH2]C(O)([SiH3])C#N + hydrogen atom, [H] | 100.9
O-H: CC([O])([SiH3])C#N + hydrogen atom, [H] | 98.6
Si-H: CC(O)([SiH2])C#N + hydrogen atom, [H] | 92.7
C-O: C[C]([SiH3])C#N + hydroxyl radical, [OH] | 79.4
C-C: methyl radical, [CH3] + N#C[C](O)[SiH3] | 73.6
C-Si: C[C](O)C#N + [SiH3] | 67.4

NC=CC=C[SiH3]:

C-C: [CH]=CN + [CH]=C[SiH3] | 116.6
C-H: N[C]=CC=C[SiH3] + hydrogen atom, [H] | 107.8
C-H: NC=[C]C=C[SiH3] + hydrogen atom, [H] | 105.2
C-H: NC=CC=[C][SiH3] + hydrogen atom, [H] | 104.4
C-N: amino radical, [NH2] + [CH]=CC=C[SiH3] | 104.3
C-Si: [CH]=CC=CN + [SiH3] | 99.2
C-H: NC=C[C]=C[SiH3] + hydrogen atom, [H] | 98.0
Si-H: NC=CC=C[SiH2] + hydrogen atom, [H] | 89.3
N-H: [NH]C=CC=C[SiH3] + hydrogen atom, [H] | 82.4

C=CC=CC=CC(=O)OC:

C-C: [CH]=CC=C + [CH]=CC(=O)OC | 120.6
C-C: vinyl radical, [CH]=C + [CH]=CC=CC(=O)OC | 118.2
C-H: C=CC=CC=[C]C(=O)OC + hydrogen atom, [H] | 113.3
C-H: [CH]=CC=CC=CC(=O)OC + hydrogen atom, [H] | 112.0
C-C: [CH]=CC=CC=C + CO[C]=O | 107.6
C-H: C=C[C]=CC=CC(=O)OC + hydrogen atom, [H] | 104.0
C-H: C=CC=[C]C=CC(=O)OC + hydrogen atom, [H] | 101.5
C-H: C=CC=C[C]=CC(=O)OC + hydrogen atom, [H] | 99.8
C-O: C=CC=CC=C[C]=O + methoxy radical, C[O] | 99.7
C-H: [CH2]OC(=O)C=CC=CC=C + hydrogen atom, [H] | 98.8
C-H: C=[C]C=CC=CC(=O)OC + hydrogen atom, [H] | 95.6
C-O: C=CC=CC=CC([O])=O + methyl radical, [CH3] | 87.7

CC(=O)C1(CCN)CC(NO)(C(C)(C)C)C1C(N)=O:

N-H: CC(=O)C1(CCN)CC(NO)(C(C)(C)C)C1C([NH])=O + hydrogen atom, [H] | 115.5
C-N: CC(=O)C1(CCN)CC(NO)(C(C)(C)C)C1[C]=O + amino radical, [NH2] | 104.6
C-H: [CH2]C(C)(C)C1(NO)CC(CCN)(C(C)=O)C1C(N)=O + hydrogen atom, [H] | 101.9
N-H: CC(=O)C1(CC[NH])CC(NO)(C(C)(C)C)C1C(N)=O + hydrogen atom, [H] | 100.1
C-H: CC(=O)C1(CCN)[CH]C(NO)(C(C)(C)C)C1C(N)=O + hydrogen atom, [H] | 99.7
C-H: CC(=O)C1([CH]CN)CC(NO)(C(C)(C)C)C1C(N)=O + hydrogen atom, [H] | 98.8
C-H: [CH2]C(=O)C1(CCN)CC(NO)(C(C)(C)C)C1C(N)=O + hydrogen atom, [H] | 98.3
C-H: CC(=O)C1(CCN)CC(NO)(C(C)(C)C)[C]1C(N)=O + hydrogen atom, [H] | 92.9
C-H: CC(=O)C1(C[CH]N)CC(NO)(C(C)(C)C)C1C(N)=O + hydrogen atom, [H] | 91.0
C-C: CC(=O)C1(CCN)[CH]C(NO)(C(C)(C)C)C1 + N[C]=O | 90.4
C-C: methyl radical, [CH3] + CC(C)(C)C1(NO)CC([C]=O)(CCN)C1C(N)=O | 86.6
C-N: [CH2]CC1(C(C)=O)CC(NO)(C(C)(C)C)C1C(N)=O + amino radical, [NH2] | 85.7
C-C: acetyl radical, C[C]=O + CC(C)(C)C1(NO)C[C](CCN)C1C(N)=O | 84.2
C-C: C[C](C)C1(NO)CC(CCN)(C(C)=O)C1C(N)=O + methyl radical, [CH3] | 82.7
N-H: CC(=O)C1(CCN)CC([N]O)(C(C)(C)C)C1C(N)=O + hydrogen atom, [H] | 82.4
C-C: [CH2]C1(C(C)=O)CC(NO)(C(C)(C)C)C1C(N)=O + [CH2]N | 81.9
C-C: CC(=O)C1(CCN)C[C](NO)C1C(N)=O + tert-butyl radical, C[C](C)C | 81.5
C-C: CC(=O)[C]1CC(NO)(C(C)(C)C)C1C(N)=O + [CH2]CN | 78.6
O-H: CC(=O)C1(CCN)CC(N[O])(C(C)(C)C)C1C(N)=O + hydrogen atom, [H] | 73.2
C-N: CC(=O)C1(CCN)C[C](C(C)(C)C)C1C(N)=O + [NH]O | 70.0
N-O: CC(=O)C1(CCN)CC([NH])(C(C)(C)C)C1C(N)=O + hydroxyl radical, [OH] | 60.8